**Geometry (calculated, gas phase, Å, at the energy minimum)**

21
C6H11BrO3
H -1.671 2.406 1.436
C 0.524 -0.451 -0.653
O 1.075 0.527 1.935
H 1.007 0.313 -1.271
O -1.493 0.892 -0.522
H -0.992 -0.572 0.855
C 0.908 -2.353 -2.331
C -0.520 0.201 0.237
H 0.379 -2.988 -3.034
C -0.065 -1.488 -1.580
H 1.465 -2.968 -1.623
C 0.116 1.223 1.166
H 1.634 -1.732 -2.855
C -0.947 1.863 2.032
O -1.267 -1.613 -1.718
H 1.308 -0.908 -0.049
Br -0.129 3.157 3.239
H 1.417 1.140 2.593
H -1.906 0.224 -1.080
H 0.592 1.999 0.556
H -1.436 1.129 2.666

Structure: CC(=O)C[C@H](O)[C@H](O)CBr

26
C8H14O4
C -1.161 -1.011 0.331
C 1.256 -2.145 2.421
H 0.857 -2.917 1.765
O -1.078 -2.421 0.224
C 0.609 3.231 -1.869
H 0.060 1.514 0.146
C -0.708 -0.624 1.736
H -0.313 3.760 -1.628
H -0.949 0.421 1.921
O 0.741 1.084 -2.882
H 1.015 3.588 -2.811
O 1.548 0.110 1.707
H 0.855 -2.333 3.418
C 0.783 -0.804 1.942
H 0.677 -0.715 -0.726
C -0.388 1.139 -0.776
C -0.361 -0.378 -0.797
O -0.952 -0.895 -1.982
H -1.269 -1.244 2.436
C 0.358 1.752 -1.940
H -0.411 -0.563 -2.708
H 2.341 -2.174 2.447
H -1.420 1.503 -0.813
H -1.202 -2.619 -0.711
H -2.204 -0.692 0.212
H 1.316 3.432 -1.063

Structure: CC(=O)C[C@H](O)[C@@H](O)CC(C)=O